# Calculated enthalpies of isomers (isolated molecules, 298.15 K)

## C15H15N3O2 (±4 kJ/mol)

| isomer | relative enthalpy (kJ/mol) |
| --- | --- |
| CNc1cccc(C(=O)NC(=O)Nc2ccccc2)c1 | 0.0 |
| CCOCc1cc2cccnc2cc1Cc1ncon1 | 247.2 |
| C[C@H](c1ccc(CCO)nc1)c1ccc2nnoc2c1 | 269.1 |
| Oc1ccnc(OC/C=C\[C@H]2CCc3nnccc32)c1 | 281.4 |
| CN(CC(=O)c1cccnc1)c1ccc(/C=N/O)cc1 | 329.4 |

## C11H13F3NP (±1.1 kJ/mol)

| isomer | relative enthalpy (kJ/mol) |
| --- | --- |
| CP(C)/C=N/Cc1ccc(C(F)(F)F)cc1 | 0.0 |
| CP(C)/C=N\Cc1ccc(C(F)(F)F)cc1 | 9.7 |

## C7H8O4 (±2 kJ/mol)

| isomer | relative enthalpy (kJ/mol) |
| --- | --- |
| O=CC(C=O)/C=C/CC(=O)O | 0.0 |
| CC(=O)O/C=C\C(C=O)C=O | 25.7 |

## C13H15NOS (±3 kJ/mol)

| isomer | relative enthalpy (kJ/mol) |
| --- | --- |
| Cc1ccccc1C(=O)N[C@H]1CC[C@H]2S[C@H]21 | 0.0 |
| CC(C)CC(=O)SCc1ccc(C#N)cc1 | 3.9 |
| Nc1ccc(C[C@H](CO)c2cccs2)cc1 | 30.9 |
| CN(CCO)c1c(S)ccc2ccccc12 | 55.8 |
| N#Cc1ccccc1CO[C@H]1CCCSC1 | 64.2 |
| CC(C)CC(=S)OCc1ccc(C#N)cc1 | 65.0 |
| CSc1ccc(CCn2ccc(O)c2)cc1 | 78.8 |
| NC[C@H](COc1ccccc1)c1cccs1 | 82.0 |
| CSc1cc(Cc2ccccc2)oc1CN | 83.5 |
| Cc1ccccc1SC(C)(C)c1cnoc1 | 148.8 |
| Nc1ccccc1CC#C[C@H]1CCS[C@@H]1O | 150.6 |
| C#C[C@H]1[C@H](C)COC[C@@H]1Sc1cccnc1 | 234.6 |